# Bond lengths and angles, computed (isolated molecules, atoms numbered as in the SMILES, hydrogens last)

## C#CN(C)[C@@]1(C(N)=O)N[C@@]2(C=O)SCC[C@@H]21

bond: length (Å)
C1#C2: 1.205
C2-N3: 1.359
N3-C4: 1.468
N3-C5: 1.456
C5-C6: 1.529
C6-N7: 1.349
C6=O8: 1.218
C5-N9: 1.493
N9-C10: 1.469
C10-C11: 1.520
C11=O12: 1.208
C10-S13: 1.829
S13-C14: 1.873
C14-C15: 1.564
C15-C16: 1.505
C16-C5: 1.556
C16-C10: 1.511
C1-H17: 1.060
C4-H18: 1.088
C4-H19: 1.085
C4-H20: 1.094
N7-H21: 1.003
N7-H22: 1.004
N9-H23: 1.017
C11-H24: 1.099
C14-H25: 1.087
C14-H26: 1.086
C15-H27: 1.088
C15-H28: 1.086
C16-H29: 1.094

angle: value (degrees)
C1-C2-N3: 176.3
C2-N3-C4: 112.6
C2-N3-C5: 115.3
C4-N3-C5: 112.4
N3-C5-C6: 109.5
N3-C5-N9: 113.0
N3-C5-C16: 119.2
C6-C5-N9: 112.7
C6-C5-C16: 114.4
N9-C5-C16: 86.2
C5-C6-N7: 114.2
C5-C6-O8: 121.5
N7-C6-O8: 124.2
C5-N9-C10: 88.6

## C#CN(C)[C@@]1(C(N)=O)N[C@]2(C=O)SCC[C@@H]21

bond: length (Å)
C1#C2: 1.211
C2-N3: 1.341
N3-C4: 1.461
N3-C5: 1.464
C5-C6: 1.539
C6-N7: 1.350
C6=O8: 1.219
C5-N9: 1.463
N9-C10: 1.485
C10-C11: 1.510
C11=O12: 1.204
C10-S13: 1.804
S13-C14: 1.818
C14-C15: 1.528
C15-C16: 1.522
C16-C5: 1.553
C16-C10: 1.546
C1-H17: 1.061
C4-H18: 1.094
C4-H19: 1.086
C4-H20: 1.086
N7-H21: 1.008
N7-H22: 1.004
N9-H23: 1.016
C11-H24: 1.104
C14-H25: 1.087
C14-H26: 1.087
C15-H27: 1.090
C15-H28: 1.091
C16-H29: 1.087

angle: value (degrees)
C1-C2-N3: 177.5
C2-N3-C4: 116.7
C2-N3-C5: 116.6
C4-N3-C5: 115.3
N3-C5-C6: 111.8
N3-C5-N9: 110.4
N3-C5-C16: 111.9
C6-C5-N9: 111.9
C6-C5-C16: 117.5
N9-C5-C16: 91.8
C5-C6-N7: 115.7
C5-C6-O8: 121.0
N7-C6-O8: 123.3
C5-N9-C10: 91.2

## C#CN(C)[C@@]1(C(N)=O)N[C@]2(C=O)SCC[C@H]21

bond: length (Å)
C1#C2: 1.207
C2-N3: 1.351
N3-C4: 1.468
N3-C5: 1.455
C5-C6: 1.528
C6-N7: 1.347
C6=O8: 1.217
C5-N9: 1.497
N9-C10: 1.480
C10-C11: 1.529
C11=O12: 1.205
C10-S13: 1.813
S13-C14: 1.871
C14-C15: 1.564
C15-C16: 1.507
C16-C5: 1.559
C16-C10: 1.514
C1-H17: 1.061
C4-H18: 1.087
C4-H19: 1.087
C4-H20: 1.086
N7-H21: 1.004
N7-H22: 1.003
N9-H23: 1.018
C11-H24: 1.107
C14-H25: 1.085
C14-H26: 1.087
C15-H27: 1.085
C15-H28: 1.088
C16-H29: 1.092

angle: value (degrees)
C1-C2-N3: 176.3
C2-N3-C4: 115.5
C2-N3-C5: 114.0
C4-N3-C5: 118.6
N3-C5-C6: 113.3
N3-C5-N9: 111.1
N3-C5-C16: 113.5
C6-C5-N9: 114.8
C6-C5-C16: 115.9
N9-C5-C16: 85.3
C5-C6-N7: 114.2
C5-C6-O8: 121.0
N7-C6-O8: 124.8
C5-N9-C10: 88.2

## C#CCCC(=O)[C@@H](O)S(C)(=O)=O

bond: length (Å)
C1#C2: 1.205
C2-C3: 1.462
C3-C4: 1.534
C4-C5: 1.502
C5=O6: 1.209
C5-C7: 1.536
C7-O8: 1.383
C7-S9: 1.819
S9-C10: 1.762
S9=O11: 1.438
S9=O12: 1.433
C1-H13: 1.062
C3-H14: 1.090
C3-H15: 1.089
C4-H16: 1.088
C4-H17: 1.093
C7-H18: 1.092
O8-H19: 0.972
C10-H20: 1.086
C10-H21: 1.084
C10-H22: 1.088

angle: value (degrees)
C1-C2-C3: 176.7
C2-C3-C4: 111.8
C3-C4-C5: 113.9
C4-C5-O6: 123.2
C4-C5-C7: 120.4
O6-C5-C7: 116.4
C5-C7-O8: 110.5
C5-C7-S9: 108.0
O8-C7-S9: 109.6
C7-S9-C10: 102.5
C7-S9-O11: 107.3
C7-S9-O12: 107.9
C10-S9-O11: 109.0
C10-S9-O12: 108.8

## C#CC[C@@H]1C=CCC[C@@H]1O

bond: length (Å)
C1#C2: 1.206
C2-C3: 1.462
C3-C4: 1.537
C4-C5: 1.504
C5=C6: 1.334
C6-C7: 1.499
C7-C8: 1.524
C8-C9: 1.517
C9-O10: 1.425
C9-C4: 1.534
C1-H11: 1.062
C3-H12: 1.091
C3-H13: 1.090
C4-H14: 1.096
C5-H15: 1.085
C6-H16: 1.083
C7-H17: 1.091
C7-H18: 1.092
C8-H19: 1.089
C8-H20: 1.092
C9-H21: 1.093
O10-H22: 0.960

angle: value (degrees)
C1-C2-C3: 177.2
C2-C3-C4: 112.9
C3-C4-C5: 109.1
C3-C4-C9: 111.9
C5-C4-C9: 112.1
C4-C5-C6: 123.8
C5-C6-C7: 122.9
C6-C7-C8: 111.2
C7-C8-C9: 110.9
C8-C9-O10: 107.0
C8-C9-C4: 110.4
O10-C9-C4: 111.9

## C#CC[C@@H]1C=CCC[C@H]1O

bond: length (Å)
C1#C2: 1.206
C2-C3: 1.463
C3-C4: 1.539
C4-C5: 1.507
C5=C6: 1.334
C6-C7: 1.499
C7-C8: 1.522
C8-C9: 1.515
C9-O10: 1.417
C9-C4: 1.530
C1-H11: 1.062
C3-H12: 1.092
C3-H13: 1.091
C4-H14: 1.095
C5-H15: 1.085
C6-H16: 1.083
C7-H17: 1.091
C7-H18: 1.094
C8-H19: 1.089
C8-H20: 1.092
C9-H21: 1.100
O10-H22: 0.962

angle: value (degrees)
C1-C2-C3: 179.4
C2-C3-C4: 114.6
C3-C4-C5: 107.9
C3-C4-C9: 112.6
C5-C4-C9: 111.1
C4-C5-C6: 124.3
C5-C6-C7: 123.0
C6-C7-C8: 111.1
C7-C8-C9: 111.3
C8-C9-O10: 106.5
C8-C9-C4: 110.8
O10-C9-C4: 112.5